Calculated positions (Å), relaxed molecules. Atoms in no particular order

atom x y z
C1 0.598 -1.495 0.399
C2 0.669 -0.412 -0.449
C3 1.541 -2.495 0.076
O4 -1.835 3.136 -0.235
C5 -0.127 0.812 -0.445
O6 0.063 1.679 -1.288
H7 -0.683 0.868 1.610
H8 -0.101 -1.566 1.218
C9 -2.045 2.198 0.684
H10 -1.852 0.094 0.583
C11 -1.173 0.945 0.639
O12 -2.884 2.308 1.535
H13 3.092 -2.720 -1.467
S14 1.889 -0.621 -1.641
H15 -1.110 2.837 -0.823
H16 1.655 -3.422 0.614
C17 2.304 -2.146 -1.009

SMILES: O=C(O)CC(=O)c1cccs1

atom x y z
H1 0.327 -3.974 -0.099
H2 0.941 0.802 -1.840
C3 0.620 3.158 0.581
O4 0.400 -1.726 -1.353
C5 -0.727 2.979 0.878
H6 -2.655 0.585 -1.811
C7 -0.340 -3.236 0.343
H8 -1.306 -3.689 0.564
H9 -1.199 3.583 1.639
C10 1.928 -2.064 1.403
C11 -1.469 2.024 0.196
S12 0.312 -2.661 1.928
H13 1.198 3.901 1.110
H14 -2.515 1.881 0.434
H15 2.265 2.512 -0.639
C16 0.475 1.419 -1.084
C17 1.218 2.377 -0.401
H18 2.495 -2.859 0.924
H19 1.835 -1.216 0.728
S20 -2.045 -1.248 -0.488
C21 -0.875 1.237 -0.792
H22 2.441 -1.751 2.309
C23 -1.680 0.199 -1.519
H24 -1.160 -0.158 -2.405
C25 -0.486 -2.075 -0.608

SMILES: CSCC(=O)SCc1ccccc1

atom x y z
H1 2.575 -1.912 0.685
H2 -1.256 1.825 3.765
C3 1.687 -0.029 1.204
C4 -0.773 -0.907 -0.899
C5 -1.469 -0.239 0.109
H6 0.513 -0.645 2.883
C7 -1.367 -1.179 -2.124
C8 3.012 1.924 0.659
H9 0.255 -1.204 -0.746
C10 3.991 1.089 0.151
C11 -2.682 -0.790 -2.374
H12 3.158 2.994 0.637
H13 1.085 1.994 1.588
C14 3.858 -0.285 0.151
F15 5.108 1.634 -0.364
C16 -3.388 -0.128 -1.364
C17 1.859 1.354 1.185
H18 -3.347 0.654 0.625
C19 -2.791 0.143 -0.147
C20 -0.822 0.065 1.401
O21 -0.695 1.179 3.332
H22 -4.416 0.164 -1.537
N23 -1.390 0.957 2.129
H24 0.371 -1.690 1.474
H25 -0.805 -1.695 -2.892
H26 4.645 -0.902 -0.257
C27 2.696 -0.836 0.680
C28 0.442 -0.651 1.797
N29 -3.306 -1.112 -3.577
H30 -4.070 -0.508 -3.827
H31 -2.680 -1.261 -4.349

SMILES: Nc1ccc(/C(Cc2ccc(F)cc2)=N/O)cc1

atom x y z
H1 1.250 2.280 -2.809
N2 2.039 -2.318 1.993
C3 -0.960 -1.635 0.144
H4 0.341 -3.459 1.576
C5 -0.996 0.703 -0.807
H6 0.924 4.061 -1.119
H7 -2.686 -0.457 -0.204
S8 2.689 -3.625 2.862
C9 0.573 2.124 -1.980
H10 -1.847 1.551 0.969
H11 -1.456 -2.593 0.268
C12 -1.707 -0.612 -0.664
H13 0.028 0.145 -2.605
H14 0.781 -0.526 0.617
H15 3.821 -2.996 3.190
C16 0.242 -1.460 0.709
C17 -0.117 0.922 -1.867
C18 -0.483 2.915 0.030
C19 0.883 -2.513 1.472
C20 0.391 3.124 -1.032
H21 -0.631 3.688 0.771
C22 -1.170 1.711 0.140
H23 -1.906 -1.034 -1.653

SMILES: S/N=C/C=C/Cc1ccccc1